Conformers, calculated (isolated molecules, atoms numbered as in the SMILES, hydrogens last, machine-learned potential, ±0.4 kJ/mol):

FC(F)(F)Nc1onc2c1C[C@H]1CCC[C@@H]21

| conformer | shape | energy above the lowest (kJ/mol) |
| --- | --- | --- |
| 1 | F1-C2-N5-C6 -64°; C2-N5-C6-O7 -161° | 0.0 |
| 2 | F1-C2-N5-C6 65°; C2-N5-C6-O7 162° | 0.0 |
| 3 | F1-C2-N5-C6 -57°; C2-N5-C6-O7 164° | 0.2 |
| 4 | F1-C2-N5-C6 -65°; C2-N5-C6-O7 -155° | 0.7 |
| 5 | F1-C2-N5-C6 -74°; C2-N5-C6-O7 46° | 11.7 |

C=CO[C@H](/C=C\C(N)=O)CCl

| conformer | shape | energy above the lowest (kJ/mol) |
| --- | --- | --- |
| 1 | C1-C2-O3-C4 0°; C2-O3-C4-C5 -74°; O3-C4-C5-C6 159°; C5-C6-C7-N8 -173°; C6-C7-N8-H18 5° | 0.0 |
| 2 | C1-C2-O3-C4 -157°; C2-O3-C4-C5 -164°; O3-C4-C5-C6 155°; C5-C6-C7-N8 -171°; C6-C7-N8-H18 7° | 7.2 |
| 3 | C1-C2-O3-C4 165°; C2-O3-C4-C5 -71°; O3-C4-C5-C6 154°; C5-C6-C7-N8 -171°; C6-C7-N8-H18 178° | 7.5 |

CN(C)[C@H]1C[C@H](S(C)(=O)=O)CCC1=O

| conformer | shape | energy above the lowest (kJ/mol) |
| --- | --- | --- |
| 1 | C1-N2-C4-C5 59°; C5-C6-S7-C8 176° | 0.0 |
| 2 | C1-N2-C4-C5 60°; C5-C6-S7-C8 68° | 2.7 |
| 3 | C1-N2-C4-C5 163°; C5-C6-S7-C8 61° | 10.4 |
| 4 | C1-N2-C4-C5 164°; C5-C6-S7-C8 167° | 12.8 |
| 5 | C1-N2-C4-C5 -53°; C5-C6-S7-C8 166° | 15.6 |